Heats of reaction (calculated, isolated molecules, 298.15 K, ±0.8 kcal/mol):

reaction: reaction enthalpy (kcal/mol)
[N-]=[N+]=NC1CCCC1C(F)(F)F + [H][H] (hydrogen) → NC1CCCC1C(F)(F)F + N#N (nitrogen): -77.0
FC(F)(F)c1cnc(Cc2ccccc2)cn1 + C (methane) → Cc1cnc(Cc2ccccc2)cn1 + FC(F)F (fluoroform): 1.1
CC(=O)OCC(OC(F)(F)F)C(=O)O + CO (methanol) → COC(=O)C(COC(C)=O)OC(F)(F)F + O (water): -5.6
CC(C)c1cc(S)ccn1 + O[N+](=O)[O-] (nitric acid) → CC(C)c1nccc(S)c1[N+](=O)[O-] + O (water): -24.6